Calculated positions (Å), relaxed molecules. Atoms in the order of the SMILES, hydrogens last

## NC[C@@H]1CC[C@H](CO)C1

24
NC[C@@H]1CC[C@H](CO)C1
N -2.879 -1.159 -0.665
C -1.946 -1.292 0.453
C -0.524 -1.015 0.007
C 0.509 -1.201 1.129
C 1.656 -0.210 0.827
C 1.243 0.541 -0.451
C 1.762 1.963 -0.475
O 1.464 2.652 -1.680
C -0.280 0.420 -0.460
H -3.815 -1.404 -0.374
H -2.918 -0.196 -0.971
H -2.178 -0.627 1.296
H -2.016 -2.316 0.824
H -0.292 -1.685 -0.824
H 0.049 -0.965 2.091
H 0.854 -2.232 1.187
H 2.616 -0.708 0.705
H 1.769 0.501 1.648
H 1.635 0.018 -1.328
H 1.362 2.506 0.390
H 2.848 1.970 -0.396
H 0.510 2.688 -1.772
H -0.706 1.119 0.273
H -0.722 0.631 -1.435

## c1ccc([C@@H]2[C@@H]3[C@H](c4ccco4)[C@H]23)cc1

27
c1ccc([C@@H]2[C@@H]3[C@H](c4ccco4)[C@H]23)cc1
C -2.112 2.009 -0.741
C -0.936 2.328 -1.414
C -0.011 1.334 -1.707
C -0.245 0.013 -1.325
C 0.759 -1.045 -1.661
C 0.996 -2.259 -0.830
C 1.637 -1.657 0.386
C 0.940 -0.750 1.320
C 1.072 0.567 1.614
C 0.108 0.852 2.633
C -0.526 -0.318 2.885
O -0.029 -1.310 2.099
C 2.079 -1.219 -0.970
C -1.429 -0.301 -0.668
C -2.357 0.692 -0.370
H -2.831 2.781 -0.507
H -0.741 3.350 -1.707
H 0.910 1.584 -2.218
H 0.824 -1.236 -2.731
H 1.051 -3.286 -1.144
H 2.326 -2.336 0.880
H 1.748 1.252 1.136
H -0.089 1.799 3.106
H -1.312 -0.602 3.560
H 3.046 -1.359 -1.419
H -1.607 -1.325 -0.365
H -3.267 0.437 0.156

## ClCCO[SiH2]C1CC1

19
ClCCO[SiH2]C1CC1
Cl 3.051 1.758 1.302
C 2.314 0.356 0.485
C 1.431 -0.391 1.464
O 0.868 -1.517 0.818
Si -0.657 -1.478 0.205
C -0.875 -0.223 -1.124
C -2.246 0.407 -1.291
C -1.125 1.226 -0.748
H 3.117 -0.281 0.128
H 1.736 0.732 -0.354
H 0.661 0.282 1.851
H 2.026 -0.739 2.307
H -0.907 -2.844 -0.280
H -1.612 -1.104 1.275
H -0.327 -0.363 -2.049
H -2.579 0.603 -2.299
H -3.026 0.107 -0.606
H -1.153 1.483 0.302
H -0.696 1.983 -1.386

## CSC/C(=N\O)C(F)F

16
CSC/C(=N\O)C(F)F
C 0.775 0.736 -2.040
S 0.617 1.823 -0.614
C 0.742 0.616 0.733
C -0.387 -0.362 0.753
N -0.380 -1.551 0.283
O 0.843 -1.887 -0.293
C -1.678 -0.016 1.432
F -2.238 1.090 0.890
F -1.425 0.276 2.739
H 1.725 0.207 -2.028
H 0.730 1.382 -2.914
H -0.045 0.023 -2.083
H 1.691 0.090 0.674
H 0.718 1.208 1.646
H 0.699 -2.798 -0.561
H -2.389 -0.838 1.386